# Calculated conformers (gas phase, atoms numbered as in the SMILES, hydrogens last, from a machine-learned potential, ±0.4 kJ/mol)

## CC(=O)N[C@]12CCCC[C@@H]3CS[C@H](O)CO[C@]31OCCC2

conformer	shape	relative energy (kJ/mol)
1	C1-C2-N4-C5 -169°; C2-N4-C5-C6 -60°; S12-C13-O14-H38 52°; N4 on C5 axial; C6 on C5 equatorial; O16 on C17 axial; C10 on C17 equatorial	0.00
2	C1-C2-N4-C5 -168°; C2-N4-C5-C6 -61°; S12-C13-O14-H38 51°; N4 on C5 axial; C6 on C5 equatorial; O16 on C17 axial; C10 on C17 equatorial	0.15
3	C1-C2-N4-C5 -176°; C2-N4-C5-C6 -57°; S12-C13-O14-H38 -42°; N4 on C5 axial; C6 on C5 equatorial; O16 on C17 axial; C10 on C17 equatorial	6.22
4	C1-C2-N4-C5 -171°; C2-N4-C5-C6 -60°; S12-C13-O14-H38 -43°; N4 on C5 axial; C6 on C5 equatorial; O16 on C17 axial; C10 on C17 equatorial	6.23
5	C1-C2-N4-C5 -172°; C2-N4-C5-C6 -59°; S12-C13-O14-H38 51°	9.99

## CP(C)c1cnc2c(NN)cccc2c1

conformer	shape	relative energy (kJ/mol)
1	C1-P2-C4-C5 -50°; C7-C8-N9-N10 158°; C8-N9-N10-H24 -36°	0.00
2	C1-P2-C4-C5 -47°; C7-C8-N9-N10 -159°; C8-N9-N10-H24 96°	2.84
3	C1-P2-C4-C5 -128°; C7-C8-N9-N10 -159°; C8-N9-N10-H24 37°	3.37
4	C1-P2-C4-C5 -126°; C7-C8-N9-N10 -159°; C8-N9-N10-H24 -147°	6.31
5	C1-P2-C4-C5 -53°; C7-C8-N9-N10 53°; C8-N9-N10-H24 -75°; hydrogen bond N10-H···N6 2.27 Å	17.49

## CO[C@]1(CCF)C[C@](F)(C(=O)O)c2nsc(O[C@H]3CO[C@H](C)C3)c21

conformer	shape	relative energy (kJ/mol)
1	C1-O2-C3-C4 -167°; O2-C3-C4-C5 67°; C3-C4-C5-F6 82°; C7-C8-C10-O11 -46°; C8-C10-O12-H34 -1°	0.00
2	C1-O2-C3-C4 -166°; O2-C3-C4-C5 67°; C3-C4-C5-F6 82°; C7-C8-C10-O11 -47°; C8-C10-O12-H34 -1°	1.99
3	C1-O2-C3-C4 -167°; O2-C3-C4-C5 64°; C3-C4-C5-F6 -178°; C7-C8-C10-O11 -45°; C8-C10-O12-H34 177°	5.23
4	C1-O2-C3-C4 -174°; O2-C3-C4-C5 175°; C3-C4-C5-F6 -78°; C7-C8-C10-O11 -41°; C8-C10-O12-H34 -2°	10.23
5	C1-O2-C3-C4 177°; O2-C3-C4-C5 61°; C3-C4-C5-F6 179°; C7-C8-C10-O11 -42°; C8-C10-O12-H34 176°	12.57

## CO[C@]1(CCF)C[C@](F)(C(=O)O)c2nsc(O[C@@H]3CO[C@H](C)C3)c21

conformer	shape	relative energy (kJ/mol)
1	C1-O2-C3-C4 -167°; O2-C3-C4-C5 64°; C3-C4-C5-F6 -179°; C7-C8-C10-O11 -48°; C8-C10-O12-H34 -1°	0.00
2	C1-O2-C3-C4 -163°; O2-C3-C4-C5 -50°; C3-C4-C5-F6 -70°; C7-C8-C10-O11 -44°; C8-C10-O12-H34 177°	3.25
3	C1-O2-C3-C4 -163°; O2-C3-C4-C5 -50°; C3-C4-C5-F6 -70°; C7-C8-C10-O11 -46°; C8-C10-O12-H34 177°	3.58
4	C1-O2-C3-C4 -166°; O2-C3-C4-C5 176°; C3-C4-C5-F6 179°; C7-C8-C10-O11 -45°; C8-C10-O12-H34 177°	7.49
5	C1-O2-C3-C4 -65°; O2-C3-C4-C5 -46°; C3-C4-C5-F6 -177°; C7-C8-C10-O11 -45°; C8-C10-O12-H34 177°	13.40

## CO[C@]1(CCF)C[C@](F)(C(=O)O)c2nsc(O[C@@H]3CO[C@@H](C)C3)c21

conformer	shape	relative energy (kJ/mol)
1	C1-O2-C3-C4 -166°; O2-C3-C4-C5 67°; C3-C4-C5-F6 82°; C7-C8-C10-O11 -45°; C8-C10-O12-H34 -2°	0.00
2	C1-O2-C3-C4 -167°; O2-C3-C4-C5 65°; C3-C4-C5-F6 -178°; C7-C8-C10-O11 -48°; C8-C10-O12-H34 -1°	0.32
3	C1-O2-C3-C4 -166°; O2-C3-C4-C5 -50°; C3-C4-C5-F6 -68°; C7-C8-C10-O11 -47°; C8-C10-O12-H34 177°	3.84
4	C1-O2-C3-C4 -163°; O2-C3-C4-C5 -48°; C3-C4-C5-F6 -68°; C7-C8-C10-O11 119°; C8-C10-O12-H34 -179°	5.98
5	C1-O2-C3-C4 59°; O2-C3-C4-C5 57°; C3-C4-C5-F6 -175°; C7-C8-C10-O11 119°; C8-C10-O12-H34 -178°	11.97

## CO[C@]1(CCF)C[C@@](F)(C(=O)O)c2nsc(O[C@H]3CO[C@H](C)C3)c21

conformer	shape	relative energy (kJ/mol)
1	C1-O2-C3-C4 -173°; O2-C3-C4-C5 -55°; C3-C4-C5-F6 -67°; C7-C8-C10-O11 -118°; C8-C10-O12-H34 179°	0.00
2	C1-O2-C3-C4 -173°; O2-C3-C4-C5 173°; C3-C4-C5-F6 -79°; C7-C8-C10-O11 -121°; C8-C10-O12-H34 178°	3.54
3	C1-O2-C3-C4 -173°; O2-C3-C4-C5 -56°; C3-C4-C5-F6 -175°; C7-C8-C10-O11 -118°; C8-C10-O12-H34 179°	3.60
4	C1-O2-C3-C4 -176°; O2-C3-C4-C5 57°; C3-C4-C5-F6 -177°; C7-C8-C10-O11 -119°; C8-C10-O12-H34 179°	5.05
5	C1-O2-C3-C4 -72°; O2-C3-C4-C5 -177°; C3-C4-C5-F6 80°; C7-C8-C10-O11 47°; C8-C10-O12-H34 -178°	8.24